Computed positions (Å), relaxed molecules. Atoms in no particular order

Positions:
N1 1.07 -1.10 1.28
H2 1.72 0.27 -0.12
C3 0.74 -0.12 0.15
C4 1.04 -1.72 -1.75
C5 0.08 -0.80 -1.04
H6 -0.23 -0.03 -1.75
C7 -1.64 2.76 1.89
H8 1.07 -3.15 -2.94
H9 -0.81 -1.35 -0.74
O10 0.79 -2.24 1.02
H11 -2.12 2.36 2.78
C12 -0.09 0.92 0.75
H13 -1.05 3.63 2.18
H14 -2.42 3.09 1.20
O15 2.24 -1.65 -1.69
C16 -0.80 1.74 1.27
O17 0.39 -2.62 -2.50

Bonds of each atom but hydrogen, with their lengths:
N1: C3 1.53, O10 1.20
C3: N1 1.53, H2 1.09, C5 1.52, C12 1.46
C4: C5 1.51, O15 1.20, O17 1.34
C5: C3 1.52, C4 1.51, H6 1.09, H9 1.09
C7: H11 1.09, H13 1.09, H14 1.09, C16 1.46
O10: N1 1.20
C12: C3 1.46, C16 1.20
O15: C4 1.20
C16: C7 1.46, C12 1.20
O17: C4 1.34, H8 0.97

Double bonds: N1=O10, C4=O15
Triple bond: C12#C16

SMILES: CC#C[C@H](CC(=O)O)N=O

Atoms in the order of the SMILES: C7, C16, C12, C3, C5, C4, O15, O17, N1, O10


Positions:
H1 2.17 2.35 0.29
C2 -0.20 -1.72 -1.72
F3 -3.37 0.40 -0.77
C4 -1.15 -1.34 -0.65
C5 0.52 0.63 -0.83
C6 -3.40 -0.85 -0.31
H7 3.28 1.69 2.40
H8 1.99 0.53 2.73
H9 2.66 -0.37 0.61
H10 -0.62 -2.14 -2.62
C11 2.55 1.04 1.93
O12 -2.51 -1.65 -0.92
H13 1.28 1.02 -1.50
F14 -3.20 -0.78 1.01
H15 0.76 -2.11 -1.41
H16 -0.22 0.60 1.13
O17 3.29 0.10 1.17
F18 -4.61 -1.34 -0.53
C19 1.60 1.86 1.07
C20 -0.50 -0.26 -1.44
H21 1.13 2.62 1.69
C22 0.54 0.99 0.46
H23 -1.13 0.21 -2.19
H24 -0.87 -1.49 0.38

Bonds of each atom but hydrogen, with their lengths:
C2: C4 1.48, H10 1.08, H15 1.08, C20 1.52
F3: C6 1.33
C4: C2 1.48, O12 1.42, C20 1.49, H24 1.08
C5: H13 1.09, C20 1.48, C22 1.34
C6: F3 1.33, O12 1.34, F14 1.34, F18 1.32
C11: H7 1.08, H8 1.10, O17 1.42, C19 1.52
O12: C4 1.42, C6 1.34
F14: C6 1.34
O17: H9 0.97, C11 1.42
F18: C6 1.32
C19: H1 1.08, C11 1.52, H21 1.09, C22 1.50
C20: C2 1.52, C4 1.49, C5 1.48, H23 1.09
C22: C5 1.34, H16 1.09, C19 1.50

Double bond: C5=C22

SMILES: OCC/C=C/[C@H]1C[C@@H]1OC(F)(F)F

Atoms in the order of the SMILES: O17, C11, C19, C22, C5, C20, C2, C4, O12, C6, F14, F18, F3


Positions:
C1 -0.33 -2.42 1.15
H2 -0.38 1.51 -1.15
H3 -0.63 -4.21 0.00
C4 2.22 1.81 -0.78
Cl5 -2.86 1.60 0.30
H6 -1.00 2.97 0.73
H7 3.27 1.67 -0.55
C8 -0.67 -2.45 -1.23
C9 -0.23 -1.03 1.12
H10 1.55 1.25 1.22
C11 -1.17 1.89 0.78
H12 1.95 1.71 -1.82
C13 -0.34 -0.34 -0.09
H14 -0.84 -2.99 -2.15
H15 -1.07 1.57 1.81
H16 -0.24 -2.94 2.09
H17 -0.06 -0.50 2.04
O18 1.59 2.90 -0.10
H19 -0.66 -0.53 -2.20
C20 1.21 1.56 0.24
C21 -0.20 1.16 -0.13
C22 -0.55 -3.13 -0.03
C23 -0.56 -1.06 -1.26

Bonds of each atom but hydrogen, with their lengths:
C1: C9 1.39, H16 1.08, C22 1.39
C4: H7 1.08, H12 1.08, O18 1.43, C20 1.46
Cl5: C11 1.78
C8: H14 1.08, C22 1.38, C23 1.39
C9: C1 1.39, C13 1.40, H17 1.08
C11: Cl5 1.78, H6 1.09, H15 1.08, C21 1.52
C13: C9 1.40, C21 1.51, C23 1.39
O18: C4 1.43, C20 1.43
C20: C4 1.46, H10 1.08, O18 1.43, C21 1.51
C21: H2 1.09, C11 1.52, C13 1.51, C20 1.51
C22: C1 1.39, H3 1.08, C8 1.38
C23: C8 1.39, C13 1.39, H19 1.08

Aromatic bonds: C1:C9, C1:C22, C8:C22, C8:C23, C9:C13, C13:C23

SMILES: ClC[C@H](c1ccccc1)[C@H]1CO1

Atoms in the order of the SMILES: Cl5, C11, C21, C13, C9, C1, C22, C8, C23, C20, C4, O18